Geometry, calculated (isolated molecules, Å, at the energy minimum):

45
C15H22N6OS
H -1.633 0.873 -3.240
C -1.365 -0.508 -1.627
H 2.542 -2.313 -2.144
H -0.814 -1.515 0.213
C 0.061 1.528 -2.026
H -2.898 -1.483 -2.881
H 2.435 0.356 4.530
N 2.487 0.753 -1.888
N -1.195 2.390 2.839
H -1.266 -3.388 -2.851
H -0.907 -3.072 -1.143
C 1.164 0.506 -2.073
N 1.048 2.300 2.962
H -0.611 -1.166 -3.501
C 2.673 0.360 1.485
H -3.068 -0.573 0.613
H 3.701 -0.617 0.171
C -1.044 -0.501 -0.125
C -1.190 -2.618 -2.088
H 0.980 -0.856 1.899
H -0.029 3.990 3.316
H 0.132 2.058 -1.073
H 2.264 0.912 0.635
C -1.812 0.085 2.224
H -2.085 1.564 -1.692
C -2.394 -1.637 -1.927
C 0.992 -0.853 -2.217
H -1.427 -0.888 2.537
H -0.143 0.088 0.054
N -0.056 3.018 3.069
C 1.523 -0.050 2.394
O 3.342 -0.805 1.044
C -2.178 0.045 0.736
H -2.709 0.280 2.812
H 3.346 1.028 2.027
C 0.592 1.088 2.632
H -2.447 1.055 0.421
H 0.216 2.278 -2.801
C -0.375 -1.362 -2.451
S 2.083 -0.802 3.960
C -1.364 0.910 -2.182
N 2.233 -1.357 -2.125
C -0.812 1.142 2.557
H -3.131 -1.865 -1.161
N 3.140 -0.379 -1.915
SMILES: OC[C@@H](S)c1n[nH]nc1CCC[C@@]12CCc3nn[nH]c3[C@H]1CC2

27
C10H14O3
H 1.142 3.356 -3.160
H 0.347 3.892 -1.647
C 0.320 -0.769 0.132
H -1.817 -1.358 2.475
H 0.650 0.184 1.992
C 0.740 3.042 -2.203
H -2.066 -0.211 1.142
H 1.801 -1.090 1.638
C -2.790 -2.213 0.609
C -1.691 -2.330 -0.470
O 2.943 2.184 -1.787
O 0.334 -0.303 -0.991
H 2.830 1.213 1.416
C 2.213 0.787 0.623
C -0.675 -1.805 0.559
O 0.503 2.457 0.580
H 2.873 0.354 -0.124
C 1.808 2.364 -1.405
C 1.262 -0.250 1.197
H -1.503 -3.309 -0.903
H -0.085 2.344 -2.346
H -3.760 -1.832 0.301
H -2.928 -3.151 1.143
H -0.174 -2.607 1.102
C -1.871 -1.253 1.395
H -1.820 -1.601 -1.268
C 1.413 1.905 0.001
SMILES: CC(=O)C(=O)CCC(=O)C1CCC1

37
C10H14N4O8S
C 1.201 1.173 -1.130
O 0.050 -0.633 -0.174
H 0.840 -2.797 2.026
C 1.302 2.549 -1.401
H 5.951 1.834 -4.326
C 2.360 2.958 -2.160
H 2.537 3.988 -2.430
H -1.834 1.243 1.887
O 0.439 -0.069 2.580
C -3.301 0.142 2.807
H 5.629 0.820 -2.889
C 3.246 1.954 -2.590
H 0.727 -4.078 0.801
H 1.426 -2.497 0.363
O -1.267 -1.772 3.216
H -3.123 -2.352 1.412
O -0.725 1.458 0.214
O -5.474 0.403 2.781
N 2.068 0.275 -1.564
C -0.924 -1.299 0.600
O -2.157 -1.050 0.088
H -4.109 -1.533 0.177
S -0.834 -0.682 2.400
H -6.080 1.041 2.400
H 0.562 3.229 -1.010
C 0.684 -3.008 0.970
H -3.042 -2.893 -0.277
N 3.107 0.669 -2.303
C 0.065 0.701 -0.290
O 4.285 2.343 -3.329
N -1.976 0.482 2.545
H 4.677 0.581 -4.361
C -3.166 -2.032 0.374
C 5.192 1.317 -3.750
H -3.472 -0.721 3.437
O -0.639 -2.623 0.566
N -4.226 0.879 2.338
SMILES: COc1ccc(C(=O)OC(OC)(OC)S(=O)(=O)N/C=N/O)nn1

37
C10H14N4O8S
O -0.633 0.166 -0.341
H 1.794 -0.445 2.760
O -1.134 -1.805 -1.326
O 1.663 0.587 -1.943
C 1.459 -3.009 -2.958
H -1.768 -3.527 -2.151
O 2.121 -4.204 -1.237
H -0.644 4.768 5.739
C 1.100 1.241 3.904
H -1.407 2.048 -1.560
O -1.707 0.127 -2.298
H -1.311 -2.296 -3.353
C -1.504 1.533 -2.512
H -2.840 -2.133 -2.465
S 0.891 -0.472 -2.501
O 1.028 -1.135 0.478
C -0.768 -0.520 -1.565
H -2.393 1.867 -3.033
C 0.245 0.684 1.772
C 0.184 2.307 3.842
C -0.777 4.224 4.812
O 0.569 -0.511 -3.893
H 2.281 -5.135 -1.071
C -1.811 -2.474 -2.403
N 1.636 -1.887 -2.163
H -1.794 3.853 4.721
O 0.150 3.135 4.887
N -0.629 2.528 2.821
N 1.701 -4.204 -2.583
H -0.552 4.855 3.956
H 1.801 -2.042 -1.174
H 1.136 -2.851 -3.974
N -0.596 1.703 1.771
H 1.734 1.124 4.770
C 0.269 -0.205 0.577
H -0.627 1.705 -3.132
C 1.129 0.403 2.828
SMILES: COc1ccc(C(=O)OC(OC)(OC)S(=O)(=O)N/C=N\O)nn1

15
C6H5N3O
O 0.486 -2.072 0.343
N -0.537 -0.256 -0.602
C 0.074 1.882 0.249
H -1.347 -2.715 -0.394
H -0.001 -3.887 -0.354
C -0.059 3.303 0.232
N 1.077 -0.081 1.158
C -0.654 1.069 -0.611
H 1.544 1.801 1.830
H -0.048 -2.603 -1.594
H -1.348 1.495 -1.323
C 0.944 1.232 1.132
N -0.169 4.455 0.216
C 0.323 -0.759 0.283
C -0.285 -2.863 -0.566
SMILES: COc1ncc(C#N)cn1